Electron affinities of radicals (computed, isolated molecules, 298.15 K, ±0.5 kcal/mol)

radical: anion, electron affinity (kcal/mol)
CSCO[CH]C#N: CSCO[CH-]C#N, 32.7
CSCO[CH]C(=O)O: CSCO[CH-]C(=O)O, 37.6
CSCOCC([O])=O: CSCOCC(=O)[O-], 87.3